Conformers, calculated (isolated molecules, atoms numbered as in the SMILES, hydrogens last, from a machine-learned potential, ±0.1 kcal/mol)

**C=Cc1ccccc1N(C)c1cc(Br)c(CC)cc1F**

{"conformer": "1", "shape": "C1-C2-C3-C4 34°; C7-C8-N9-C10 20°; C8-N9-C11-C12 26°; C13-C15-C16-C17 82°", "delta_e_kcal_per_mol": 0.00}
{"conformer": "2", "shape": "C1-C2-C3-C4 -29°; C7-C8-N9-C10 103°; C8-N9-C11-C12 131°; C13-C15-C16-C17 83°", "delta_e_kcal_per_mol": 0.20}
{"conformer": "3", "shape": "C1-C2-C3-C4 33°; C7-C8-N9-C10 21°; C8-N9-C11-C12 26°; C13-C15-C16-C17 178°", "delta_e_kcal_per_mol": 0.49}
{"conformer": "4", "shape": "C1-C2-C3-C4 -36°; C7-C8-N9-C10 -16°; C8-N9-C11-C12 144°; C13-C15-C16-C17 83°", "delta_e_kcal_per_mol": 2.20}
{"conformer": "5", "shape": "C1-C2-C3-C4 -27°; C7-C8-N9-C10 106°; C8-N9-C11-C12 -44°; C13-C15-C16-C17 82°", "delta_e_kcal_per_mol": 2.32}

**O=C(OCc1ccc(Cl)cc1)OCc1ccco1**

{"conformer": "1", "shape": "O1-C2-O3-C4 -4°; C2-O3-C4-C5 -83°; O3-C4-C5-C6 99°; O1-C2-O12-C13 -4°; C2-O12-C13-C14 -81°", "delta_e_kcal_per_mol": 0.00}
{"conformer": "2", "shape": "O1-C2-O3-C4 5°; C2-O3-C4-C5 79°; O3-C4-C5-C6 67°; O1-C2-O12-C13 3°; C2-O12-C13-C14 81°", "delta_e_kcal_per_mol": 0.09}
{"conformer": "3", "shape": "O1-C2-O3-C4 4°; C2-O3-C4-C5 81°; O3-C4-C5-C6 -102°; O1-C2-O12-C13 0°; C2-O12-C13-C14 179°", "delta_e_kcal_per_mol": 0.83}
{"conformer": "4", "shape": "O1-C2-O3-C4 -1°; C2-O3-C4-C5 -178°; O3-C4-C5-C6 60°; O1-C2-O12-C13 3°; C2-O12-C13-C14 80°", "delta_e_kcal_per_mol": 0.93}
{"conformer": "5", "shape": "O1-C2-O3-C4 4°; C2-O3-C4-C5 81°; O3-C4-C5-C6 77°; O1-C2-O12-C13 -1°; C2-O12-C13-C14 -180°", "delta_e_kcal_per_mol": 1.77}